Calculated geometry and vibrations of C[C@H](Cc1cccc([Si](C)(C)C)c1)c1ccc2c(c1)CCSCN2, C21H29NSSi (gas phase, Å, at the energy minimum):

53
C21H29NSSi
C -4.60 0.41 -0.12
C -3.27 0.42 0.63
C -2.65 1.84 0.58
C -1.40 1.94 1.39
C -1.45 2.28 2.74
C -0.29 2.31 3.51
C 0.93 1.98 2.94
C 1.02 1.63 1.59
Si 2.64 1.08 0.82
C 2.52 1.25 -1.04
C 2.94 -0.71 1.28
C 4.04 2.14 1.47
C -0.16 1.63 0.84
C -2.30 -0.61 0.12
C -1.61 -1.43 1.01
C -0.63 -2.31 0.56
C -0.33 -2.42 -0.80
C -1.05 -1.64 -1.72
C -2.00 -0.74 -1.23
C -0.90 -1.81 -3.21
C 0.44 -1.39 -3.81
S 1.73 -2.65 -3.68
C 1.82 -2.77 -1.89
N 0.65 -3.33 -1.23
H -5.05 -0.58 -0.10
H -5.30 1.11 0.32
H -4.46 0.69 -1.17
H -3.47 0.20 1.68
H -3.39 2.55 0.94
H -2.44 2.08 -0.47
H -2.40 2.54 3.19
H -0.34 2.58 4.56
H 1.82 1.99 3.56
H 3.45 0.93 -1.51
H 2.33 2.28 -1.33
H 1.72 0.63 -1.44
H 3.85 -1.09 0.80
H 2.10 -1.33 0.96
H 3.05 -0.82 2.36
H 4.99 1.83 1.04
H 4.13 2.06 2.55
H 3.88 3.19 1.23
H -0.13 1.36 -0.21
H -1.80 -1.35 2.08
H -0.09 -2.92 1.27
H -2.54 -0.13 -1.95
H -1.69 -1.22 -3.69
H -1.08 -2.86 -3.47
H 0.79 -0.46 -3.38
H 0.32 -1.24 -4.89
H 2.67 -3.42 -1.70
H 2.06 -1.77 -1.50
H 0.93 -3.94 -0.48

Harmonic vibrations (cm^-1): 19, 33, 37, 46, 49, 73, 86, 100, 120, 137, 141, 158, 180, 181, 185, 192, 205, 212, 221, 237, 247, 250, 260, 271, 288, 319, 335, 368, 382, 393, 429, 437, 455, 470, 514, 525, 545, 585, 612, 628, 639, 656, 675, 677, 698, 702, 703, 705, 720, 745, 763, 768, 769, 783, 802, 835, 853, 856, 861, 863, 887, 901, 916, 923, 928, 932, 939, 958, 961, 984, 994, 1014, 1040, 1052, 1074, 1099, 1105, 1117, 1143, 1146, 1172, 1185, 1187, 1200, 1222, 1242, 1250, 1279, 1281, 1284, 1284, 1292, 1299, 1302, 1306, 1313, 1334, 1345, 1351, 1355, 1366, 1391, 1411, 1441, 1442, 1455, 1458, 1460, 1462, 1466, 1468, 1471, 1474, 1478, 1487, 1500, 1503, 1507, 1515, 1546, 1621, 1632, 1639, 1658, 3019, 3020, 3023, 3024, 3026, 3030, 3031, 3034, 3041, 3076, 3080, 3101, 3104, 3105, 3106, 3107, 3108, 3110, 3113, 3114, 3118, 3156, 3157, 3158, 3160, 3164, 3179, 3190, 3569
Zero-point energy: 282.6 kcal/mol
Entropy at 298.15 K (vibrations below 60 cm^-1 counted as 60): 706.8 J/(mol K)
Rotational constants (GHz): 0.251, 0.181, 0.124